## Enthalpies of isomers of C12H16F2N2O3S, calculated (isolated molecules, 298.15 K, ±1.3 kJ/mol)

isomer	enthalpy above the lowest of these (kJ/mol)
CCO[C@]1(C(F)F)CC[C@@H](C(=O)Oc2nsc(C)n2)C1	6.9
CCO[C@]1(C(F)F)CC[C@H](C(=O)Oc2nsc(C)n2)C1	0.0